# Conformers, computed (isolated molecules, atoms numbered as in the SMILES, hydrogens last, ±0.1 kcal/mol)

## C[S@@](=O)[C@](N)(O)CS

conformer: shape, ΔE (kcal/mol)
- 1: C1-S2-C4-N5 -49°; S2-C4-N5-H12 -177°; S2-C4-O6-H14 52°; S2-C4-C7-S8 175°; C4-C7-S8-H17 -61°; hydrogen bond O6-H···O3 2.28 Å, 0.00
- 2: C1-S2-C4-N5 62°; S2-C4-N5-H12 -80°; S2-C4-O6-H14 -74°; S2-C4-C7-S8 79°; C4-C7-S8-H17 -61°, 0.75
- 3: C1-S2-C4-N5 -62°; S2-C4-N5-H12 -164°; S2-C4-O6-H14 56°; S2-C4-C7-S8 47°; C4-C7-S8-H17 52°; hydrogen bond N5-H···O3 2.20 Å, 1.08
- 4: C1-S2-C4-N5 49°; S2-C4-N5-H12 153°; S2-C4-O6-H14 -31°; S2-C4-C7-S8 -73°; C4-C7-S8-H17 169°; hydrogen bond O6-H···O3 1.94 Å, 1.12
- 5: C1-S2-C4-N5 174°; S2-C4-N5-H12 -36°; S2-C4-O6-H14 141°; S2-C4-C7-S8 -73°; C4-C7-S8-H17 56°, 1.88

## CS[C@@H](C#N)C[Si](C)(C)C

- 1: C1-S2-C3-C4 57°; S2-C3-C6-Si7 179°; C3-C6-Si7-C8 -38°, 0.00
- 2: C1-S2-C3-C4 -63°; S2-C3-C6-Si7 57°; C3-C6-Si7-C8 36°, 0.44
- 3: C1-S2-C3-C4 57°; S2-C3-C6-Si7 64°; C3-C6-Si7-C8 156°, 0.46
- 4: C1-S2-C3-C4 -60°; S2-C3-C6-Si7 176°; C3-C6-Si7-C8 -37°, 0.47
- 5: C1-S2-C3-C4 169°; S2-C3-C6-Si7 -179°; C3-C6-Si7-C8 -155°, 2.23

## O/N=C/c1sc(Cl)nc1F

- 1: H11-O1-N2-C3 -179°; N2-C3-C4-S5 0°, 0.00
- 2: H11-O1-N2-C3 180°; N2-C3-C4-S5 -180°, 3.63

## O/N=C\c1sc(Cl)nc1F

- 1: H11-O1-N2-C3 180°; N2-C3-C4-S5 0°, 0.00
- 2: H11-O1-N2-C3 -179°; N2-C3-C4-S5 139°, 5.65

## COC(=O)c1cccc(NCBr)c1

- 1: C1-O2-C3-O4 0°; O2-C3-C5-C6 0°; C8-C9-N10-C11 10°; C9-N10-C11-Br12 69°, 0.00
- 2: C1-O2-C3-O4 1°; O2-C3-C5-C6 -178°; C8-C9-N10-C11 -171°; C9-N10-C11-Br12 69°, 0.22
- 3: C1-O2-C3-O4 0°; O2-C3-C5-C6 3°; C8-C9-N10-C11 -167°; C9-N10-C11-Br12 68°, 0.23
- 4: C1-O2-C3-O4 0°; O2-C3-C5-C6 -179°; C8-C9-N10-C11 10°; C9-N10-C11-Br12 69°, 0.27

## CO[C@@H](C=O)/C=C/[S@@](C)=O

- 1: C1-O2-C3-C4 72°; O2-C3-C4-O5 -144°; O2-C3-C6-C7 -7°; C6-C7-S8-C9 -118°, 0.00
- 2: C1-O2-C3-C4 172°; O2-C3-C4-O5 -175°; O2-C3-C6-C7 145°; C6-C7-S8-C9 -115°, 0.64
- 3: C1-O2-C3-C4 157°; O2-C3-C4-O5 -173°; O2-C3-C6-C7 -8°; C6-C7-S8-C9 123°, 1.86
- 4: C1-O2-C3-C4 74°; O2-C3-C4-O5 0°; O2-C3-C6-C7 2°; C6-C7-S8-C9 122°, 3.01